Heats of reaction (computed, gas phase, 298.15 K, from a machine-learned potential, ±0.6 kcal/mol)

reaction	reaction enthalpy (kcal/mol)	ΔG (kcal/mol)
SCC=NCBr + hydrogen chloride, Cl = SCC=NCCl + hydrogen bromide, Br	2.2	2.1
SCC=NCC1CC1 + chlorine, ClCl = SCC=NCC1CC1Cl + hydrogen chloride, Cl	-28.2	-27.4
SCC=NCCl + methane, C = C=NCCl + CCS	8.5	6.6
SCC=NCc1ccccc1 + chlorine, ClCl = SCC=NCc1ccc(Cl)cc1 + hydrogen chloride, Cl	-29.5	-28.9
SCN=CCBr + methane, C = C=NCS + bromoethane, CCBr	6.6	4.8
SCN=CCCc1ccccc1 + methane, C = C=NCS + CCCc1ccccc1	9.0	5.8
SCN=CCc1ccccc1 + methane, C = C=NCS + ethylbenzene, CCc1ccccc1	8.7	6.3
C#CCCCCCBr + hydrogen chloride, Cl = C#CCCCCCCl + hydrogen bromide, Br	2.0	2.1